## Conformers (calculated, isolated molecules, atoms numbered as in the SMILES, hydrogens last, ±0.1 kcal/mol)

### O=C(N[C@@H]1C[C@@H](B(O)O)CN1)[C@@H]1CCN[C@H]2NC[C@H]2C1

conformer: shape | ΔE (kcal/mol)
1: O1-C2-N3-C4 -2°; C2-N3-C4-C5 -96°; C5-C6-B7-O8 78°; C6-B7-O8-H26 -177°; C6-B7-O9-H27 177° | 0.00
2: O1-C2-N3-C4 12°; C2-N3-C4-C5 -172°; C5-C6-B7-O8 -159°; C6-B7-O8-H26 -177°; C6-B7-O9-H27 177° | 0.04
3: O1-C2-N3-C4 10°; C2-N3-C4-C5 -64°; C5-C6-B7-O8 31°; C6-B7-O8-H26 -6°; C6-B7-O9-H27 4° | 1.86

### O=C(N[C@@H]1C[C@@H](C(F)F)CCO1)Oc1cc[nH]n1

1: O1-C2-N3-C4 16°; C2-N3-C4-C5 -155°; C5-C6-C7-F8 -60°; O1-C2-O13-C14 0°; C2-O13-C14-C15 21°; N3 on C4 equatorial; C7 on C6 axial | 0.00
2: O1-C2-N3-C4 3°; C2-N3-C4-C5 -84°; C5-C6-C7-F8 -175°; O1-C2-O13-C14 1°; C2-O13-C14-C15 -31°; N3 on C4 equatorial; C7 on C6 axial | 1.40
3: O1-C2-N3-C4 -18°; C2-N3-C4-C5 59°; C5-C6-C7-F8 -177°; O1-C2-O13-C14 0°; C2-O13-C14-C15 5°; N3 on C4 equatorial; C7 on C6 axial | 2.63
4: O1-C2-N3-C4 -178°; C2-N3-C4-C5 -81°; C5-C6-C7-F8 -58°; O1-C2-O13-C14 -1°; C2-O13-C14-C15 1°; N3 on C4 equatorial; C7 on C6 axial | 3.50
5: O1-C2-N3-C4 -10°; C2-N3-C4-C5 58°; C5-C6-C7-F8 -170°; O1-C2-O13-C14 0°; C2-O13-C14-C15 0° | 3.96